Geometry and vibrations, calculated (isolated molecules, Å, at the energy minimum)

N[C@H]1CCC[C@H](C(F)(F)F)O1, C6H10F3NO:

21
C6H10F3NO
H -0.8300 1.4470 -1.9744
H -0.2444 2.9808 1.2241
H 0.8951 1.2400 -1.6679
C -0.2384 -0.5921 -1.5206
O 0.6311 0.6171 0.9368
H -1.3176 1.0764 0.4089
H 1.7521 -1.1112 -0.9199
F -0.5707 -0.9189 2.8739
C -0.3047 1.3226 0.0836
F -1.7168 -1.1892 1.0752
N -0.1077 2.7217 0.2568
H -0.0305 -0.8855 -2.5491
F -0.3555 -2.7288 1.7237
C 0.7319 -1.3020 -0.5833
C -0.5154 -1.4011 1.6336
H 1.5255 -1.1037 1.4050
H 0.5831 -2.3814 -0.5947
H 0.8392 2.9723 0.0033
H -1.2639 -0.8922 -1.3044
C 0.6414 -0.7879 0.8500
C -0.1039 0.9162 -1.3607

Vibrational wavenumbers, cm⁻¹: 54, 117, 120, 220, 245, 287, 314, 332, 356, 385, 468, 498, 519, 542, 592, 601, 749, 787, 837, 849, 886, 908, 927, 993, 1036, 1066, 1092, 1122, 1166, 1183, 1211, 1222, 1233, 1279, 1301, 1330, 1352, 1370, 1386, 1390, 1398, 1430, 1466, 1483, 1492, 1512, 1673, 3028, 3051, 3059, 3062, 3079, 3099, 3106, 3112, 3512, 3600
Zero-point energy: 4.617 eV
Entropy at 298.15 K (vibrations below 60 cm^-1 counted as 60): 408.1 J/(mol K)
Rotational constants (GHz): 1.768, 0.888, 0.728

N[C@H]1CCC[C@@H](C2CC2)O1, C8H15NO:

25
C8H15NO
H 1.7789 -0.9170 1.1530
H -0.6422 -0.4729 1.0594
H 0.9833 2.1083 0.7748
C 0.2462 -1.4297 -1.9024
C 0.3584 1.3385 2.7539
H -0.8733 3.0850 2.1298
H -1.0733 0.4088 -3.2531
N -1.6786 -0.1716 -2.6863
O -0.5804 0.5259 -0.7410
H 2.0242 0.0343 -0.3118
C 0.3035 1.4170 1.2551
H -1.7493 1.4904 2.0666
C 0.0503 0.1616 0.4820
C 1.3226 -0.6251 0.2059
C 1.0174 -1.8440 -0.6550
H -1.6505 -1.2159 -0.9145
C -0.8027 2.0102 2.0721
H -0.0787 -2.2977 -2.4751
C -0.9701 -0.6064 -1.5242
H 0.1817 0.3747 3.2095
H 1.9344 -2.3671 -0.9263
H 0.8794 -0.8168 -2.5506
H 0.4101 -2.5479 -0.0781
H -2.4671 0.3996 -2.4130
H 1.0757 1.9580 3.2693

Vibrational wavenumbers, cm⁻¹: 71, 110, 146, 174, 252, 301, 306, 342, 404, 435, 450, 507, 532, 577, 777, 831, 837, 846, 859, 894, 923, 936, 940, 965, 1000, 1046, 1056, 1068, 1074, 1108, 1123, 1135, 1153, 1187, 1201, 1219, 1227, 1245, 1273, 1305, 1313, 1340, 1365, 1379, 1385, 1398, 1447, 1460, 1475, 1478, 1486, 1504, 1522, 1671, 2937, 2982, 3022, 3032, 3033, 3083, 3089, 3101, 3142, 3149, 3165, 3229, 3242, 3505, 3590
Zero-point energy: 6.159 eV
Entropy at 298.15 K (vibrations below 60 cm^-1 counted as 60): 400.5 J/(mol K)
Rotational constants (GHz): 2.378, 0.891, 0.691

N[C@H]1CCC[C@H](CO)O1, C6H13NO2:

22
C6H13NO2
H -0.7501 1.7400 1.1902
H -2.2247 0.3961 -1.9063
C 0.5575 0.0255 1.2685
H -0.0118 -2.6494 1.5816
H 0.2668 2.7280 -0.8598
C 0.5190 1.7112 -0.5631
H 0.0486 0.7600 -2.4401
H 1.6160 -0.1971 1.1241
H 0.3133 -0.1870 2.3108
C 0.2801 1.4840 0.9254
C -0.2891 0.7360 -1.4060
H 1.5574 -2.2424 -0.6981
H 1.5751 1.5459 -0.7812
O 1.4400 -2.6231 0.1769
H -2.0583 1.1485 -0.4625
O -0.0111 -0.6150 -1.0057
H -0.5890 -2.9579 -0.0656
H -1.3221 -0.7757 0.5895
C -0.2517 -0.8948 0.3706
N -1.6840 1.0819 -1.3981
H 0.9187 2.1446 1.5113
C 0.0994 -2.3593 0.5376

Vibrational wavenumbers, cm⁻¹: 106, 112, 173, 236, 302, 308, 313, 397, 418, 438, 482, 525, 637, 698, 803, 820, 853, 879, 893, 943, 970, 987, 1038, 1061, 1091, 1102, 1129, 1160, 1182, 1235, 1240, 1266, 1300, 1329, 1364, 1374, 1384, 1392, 1398, 1422, 1439, 1442, 1482, 1492, 1506, 1511, 1666, 2973, 3024, 3025, 3044, 3053, 3085, 3097, 3097, 3102, 3111, 3524, 3614, 3813
Zero-point energy: 5.385 eV
Entropy at 298.15 K (vibrations below 60 cm^-1 counted as 60): 381.2 J/(mol K)
Rotational constants (GHz): 2.678, 1.230, 1.035

N[C@H]1CCC[C@@H](CO)O1, C6H13NO2:

22
C6H13NO2
H 1.0260 -1.6990 0.0340
H 1.2626 -1.8351 -2.2969
C 1.0615 0.6772 1.4461
O -2.9559 -0.8721 -0.9038
H -0.9642 1.1833 2.0282
C -0.3878 1.0159 1.1167
H -1.0342 -1.0293 0.9244
H -3.0662 0.3503 0.7014
O -0.2543 -0.3692 -0.8623
N 1.7642 -1.1164 -1.7935
C -1.0113 -0.1130 0.3178
H 1.0820 -0.1654 2.1429
C -2.4124 0.1951 -0.1555
H -2.3891 1.1171 -0.7461
H 1.5503 1.5129 1.9461
H -2.2866 -1.1067 -1.5524
H 1.8116 -0.3009 -2.3909
C 1.8189 0.2977 0.1788
H -0.4319 1.9301 0.5194
C 1.0876 -0.7926 -0.5806
H 2.8270 -0.0457 0.4075
H 1.9022 1.1659 -0.4813

Vibrational wavenumbers, cm⁻¹: 104, 131, 168, 198, 274, 314, 345, 401, 418, 437, 491, 497, 535, 573, 814, 842, 868, 914, 918, 943, 973, 1047, 1062, 1085, 1107, 1119, 1139, 1177, 1198, 1226, 1251, 1273, 1307, 1318, 1348, 1371, 1375, 1387, 1402, 1413, 1447, 1456, 1479, 1486, 1504, 1508, 1671, 2976, 2998, 3013, 3027, 3033, 3035, 3084, 3091, 3104, 3105, 3509, 3597, 3816
Zero-point energy: 5.375 eV
Entropy at 298.15 K (vibrations below 60 cm^-1 counted as 60): 383.7 J/(mol K)
Rotational constants (GHz): 2.351, 1.283, 0.882

N[C@H]1CCC[C@@H](Cc2ccccc2)O1, C12H17NO:

31
C12H17NO
C -0.5970 -2.6446 -1.8390
H -0.0888 0.7488 -1.4189
H -0.4781 -0.9888 -3.2239
H 0.9222 -2.9991 -0.3592
H -1.6560 2.5775 0.3879
C -0.1032 -1.2589 -2.2368
N -0.6748 -4.2483 -0.0169
C -0.1735 -2.9738 -0.4209
H -0.4094 -4.4369 0.9402
H -1.6863 -4.2431 -0.0522
H -1.6126 -0.1148 -1.2004
H -0.3260 -0.2244 2.2523
H 0.9884 -1.2727 -2.3055
C 1.3006 4.1176 0.9988
H 1.0008 -0.7388 0.2186
C 2.0029 3.0347 1.5181
O -0.6353 -1.9608 0.4803
C -0.0980 -0.6771 0.1888
H -1.6555 0.3316 1.2439
C 0.0656 1.6099 1.2193
C -0.6284 2.7035 0.7042
C -0.5244 -0.2266 -1.1985
C 1.3882 1.7934 1.6266
H 3.0270 3.1584 1.8417
H 1.7761 5.0844 0.9154
H -0.2121 -3.4113 -2.5106
C -0.0182 3.9490 0.5938
H -1.6895 -2.6800 -1.8793
C -0.5690 0.2497 1.3006
H 1.9374 0.9555 2.0380
H -0.5730 4.7860 0.1937

Vibrational wavenumbers, cm⁻¹: 32, 45, 62, 140, 172, 194, 239, 274, 313, 349, 381, 411, 424, 438, 485, 511, 521, 577, 618, 629, 712, 762, 815, 827, 848, 859, 876, 890, 921, 928, 946, 968, 987, 1004, 1019, 1048, 1051, 1065, 1080, 1107, 1112, 1133, 1139, 1173, 1197, 1199, 1224, 1232, 1243, 1280, 1305, 1317, 1332, 1346, 1354, 1364, 1372, 1385, 1407, 1410, 1453, 1478, 1486, 1488, 1496, 1503, 1534, 1632, 1655, 1671, 2952, 2988, 3024, 3029, 3033, 3048, 3086, 3092, 3099, 3102, 3167, 3171, 3185, 3194, 3207, 3508, 3594
Zero-point energy: 7.435 eV
Entropy at 298.15 K (vibrations below 60 cm^-1 counted as 60): 462.3 J/(mol K)
Rotational constants (GHz): 1.800, 0.321, 0.303

N[C@H]1CCC[C@@H](O)O1, C5H11NO2:

19
C5H11NO2
H -2.1464 0.1379 0.0154
H 2.0614 1.9468 0.3725
H -1.4306 -1.8768 -1.2104
H 1.4189 -2.7591 0.6597
C 0.1262 -1.4335 0.1808
C -1.4056 0.2549 -0.7806
O 0.8278 -2.6047 -0.0813
H 2.0009 1.4458 1.9223
C -0.3926 1.3174 -0.3683
H -0.5171 -1.5515 1.0679
H 0.2840 1.5328 -1.1998
H -1.9488 0.5707 -1.6702
C 0.4461 0.8326 0.7988
H -0.1963 0.6615 1.6718
H -0.0389 -1.0184 -1.8810
H -0.8868 2.2468 -0.0882
C -0.7113 -1.0800 -1.0241
N 1.4399 1.7921 1.1559
O 1.0691 -0.4155 0.4588

Vibrational wavenumbers, cm⁻¹: 150, 170, 266, 281, 313, 329, 413, 436, 447, 524, 569, 581, 837, 847, 886, 923, 932, 947, 1040, 1064, 1096, 1107, 1148, 1164, 1214, 1221, 1267, 1302, 1308, 1351, 1357, 1375, 1385, 1414, 1453, 1472, 1483, 1489, 1508, 1672, 2934, 2993, 3028, 3038, 3056, 3094, 3106, 3113, 3510, 3596, 3832
Zero-point energy: 4.590 eV
Entropy at 298.15 K (vibrations below 60 cm^-1 counted as 60): 355.9 J/(mol K)
Rotational constants (GHz): 3.058, 1.826, 1.228